Geometry (calculated, isolated molecules, Å, at the energy minimum)

**CC(=O)N[C@@H]1C[C@@H](Cl)[C@](Cl)(CO)N1, C7H12Cl2N2O2**

25
C7H12Cl2N2O2
C 1.1520 -1.4590 3.3556
C 0.0951 -0.9788 2.3960
O -0.9021 -0.3817 2.7621
N 0.2928 -1.2866 1.0815
C -0.6384 -0.7795 0.1019
C -0.3315 -1.2846 -1.3172
C 0.0904 -0.0281 -2.0664
Cl -0.1305 -0.1259 -3.8154
C -0.7028 1.0776 -1.3675
Cl -2.4450 1.0637 -1.9217
C -0.1846 2.4869 -1.6075
O 1.1642 2.5947 -1.2135
N -0.5590 0.6829 -0.0105
H 1.3507 -0.6720 4.0770
H 0.7630 -2.3207 3.8947
H 2.0759 -1.7456 2.8580
H 1.2114 -1.5607 0.7811
H -1.6322 -1.0801 0.4279
H -1.2288 -1.6939 -1.7743
H 0.4389 -2.0522 -1.3295
H 1.1401 0.2060 -1.9073
H -0.8255 3.1906 -1.0696
H -0.2357 2.7127 -2.6698
H 1.2104 2.2765 -0.3065
H -1.1690 1.1578 0.6409

Rotational constants (GHz): 0.987, 0.358, 0.345

**CC(=O)N[C@@H]1C[C@@H](F)[C@@H](CN)[C@@]2(CN)CCOC[C@H]12, C13H24FN3O2**

43
C13H24FN3O2
C 2.1514 -3.5654 -1.7372
C 2.4079 -2.1347 -1.3298
O 3.5305 -1.6536 -1.3246
N 1.3105 -1.4311 -0.9530
C 1.4209 -0.0104 -0.6619
C 2.0295 0.2625 0.7166
C 1.0563 0.0222 1.8539
F 1.6550 0.4878 3.0347
C -0.2878 0.7362 1.6810
C -0.1021 2.2604 1.8646
N -0.2524 2.7523 3.2281
C -0.9397 0.3150 0.3348
C -1.2925 -1.1835 0.4442
N -1.6028 -1.7973 -0.8490
C -2.2756 1.0773 0.0853
C -2.3290 1.7285 -1.2873
O -1.9045 0.7892 -2.2611
C -0.4937 0.6072 -2.2099
C 0.0661 0.6881 -0.7838
H 2.6848 -4.2222 -1.0533
H 2.5604 -3.7212 -2.7326
H 1.0939 -3.8219 -1.7328
H 0.3874 -1.8153 -1.1311
H 2.1056 0.4149 -1.4010
H 2.9178 -0.3521 0.8480
H 2.3518 1.3043 0.7496
H 0.9148 -1.0451 2.0101
H -0.9518 0.3992 2.4853
H -0.8059 2.8080 1.2390
H 0.8892 2.5579 1.5270
H -1.1792 2.5434 3.5764
H 0.4007 2.2712 3.8318
H -2.1222 -1.2501 1.1574
H -0.4669 -1.7481 0.8711
H -2.1948 -1.1900 -1.4060
H -2.0933 -2.6706 -0.7139
H -3.1017 0.3661 0.1403
H -2.4631 1.8230 0.8582
H -3.3479 2.0089 -1.5456
H -1.7091 2.6306 -1.3380
H -0.2987 -0.3612 -2.6628
H -0.0082 1.3760 -2.8206
H 0.2885 1.7437 -0.6022

Rotational constants (GHz): 0.463, 0.343, 0.241

**CC(=O)N[C@@H]1C[C@@H](F)[C@H](CN)[C@@]2(CN)CCOC[C@H]12, C13H24FN3O2**

43
C13H24FN3O2
C 3.3247 1.5752 2.3103
C 2.8608 0.2123 1.8561
O 3.5680 -0.7793 1.9538
N 1.6217 0.1745 1.3069
C 1.0309 -1.0958 0.9195
C 1.6066 -1.6344 -0.3916
C 1.1207 -0.8407 -1.5807
F 1.5743 -1.4705 -2.7514
C -0.3966 -0.7459 -1.6624
C -0.8409 -0.1073 -2.9874
N -0.0285 1.0561 -3.3540
C -0.9865 -0.1041 -0.3771
C -0.5931 1.3894 -0.3396
N -0.6666 1.9971 0.9935
C -2.5372 -0.2376 -0.4004
C -3.1235 -0.6581 0.9458
O -2.4178 -0.0446 2.0089
C -1.1373 -0.6470 2.1538
C -0.4867 -0.9769 0.8040
H 4.1231 1.9066 1.6484
H 3.7375 1.4875 3.3119
H 2.5262 2.3146 2.3029
H 1.0061 0.9783 1.4007
H 1.2727 -1.8207 1.7022
H 2.6936 -1.6254 -0.3433
H 1.2831 -2.6707 -0.5162
H 1.5692 0.1512 -1.5875
H -0.7671 -1.7774 -1.6778
H -1.8767 0.2212 -2.8957
H -0.8214 -0.8842 -3.7558
H 0.8548 0.7402 -3.7346
H -0.4865 1.5674 -4.0962
H 0.4279 1.5144 -0.6911
H -1.2195 1.9018 -1.0742
H -0.6003 3.0026 0.9085
H -1.5510 1.7803 1.4399
H -2.9767 0.7165 -0.6950
H -2.8406 -0.9710 -1.1522
H -4.1609 -0.3425 1.0330
H -3.0942 -1.7466 1.0686
H -1.2390 -1.5722 2.7322
H -0.5356 0.0525 2.7272
H -0.8173 -1.9868 0.5359

Rotational constants (GHz): 0.434, 0.359, 0.257